Tautomers, calculated (gas phase, 298.15 K, ±0.02 eV)

tautomer A: tautomer B | ΔH (A to B) (eV) | ΔG (A to B) (eV)
NC(=O)COCc1ccccc1: NC(O)=COCc1ccccc1 | 1.062 | 1.068
NC(=O)COCc1ccccc1: N=C(O)COCc1ccccc1 | 0.537 | 0.562
COCOC(=O)NCF: COCOC(O)=NCF | 0.797 | 0.793